Conformers of C=C(N[C@H]1CCC[C@H]2CCCCC[C@H]2N1)N(O)C1(O)CCCCC1 (computed, isolated molecules, atoms numbered as in the SMILES, hydrogens last, ±0.4 kJ/mol):

| conformer | shape | energy above the lowest (kJ/mol) |
| --- | --- | --- |
| 1 | C1-C2-N3-C4 -14°; C2-N3-C4-C5 172°; C1-C2-N16-O17 -114°; C2-N16-O17-H48 106°; C2-N16-C18-O19 69°; N16 on C18 axial; O19 on C18 equatorial; hydrogen bond N3-H···O19 2.05 Å | 0.00 |
| 2 | C1-C2-N3-C4 -14°; C2-N3-C4-C5 170°; C1-C2-N16-O17 -88°; C2-N16-O17-H48 -107°; C2-N16-C18-O19 -68°; N16 on C18 axial; O19 on C18 equatorial | 13.66 |
| 3 | C1-C2-N3-C4 -16°; C2-N3-C4-C5 174°; C1-C2-N16-O17 146°; C2-N16-O17-H48 -107°; C2-N16-C18-O19 180°; N16 on C18 equatorial; O19 on C18 axial | 24.04 |
| 4 | C1-C2-N3-C4 -5°; C2-N3-C4-C5 -67°; C1-C2-N16-O17 120°; C2-N16-O17-H48 -107°; C2-N16-C18-O19 -71°; hydrogen bond N3-H···O19 2.05 Å | 26.65 |
| 5 | C1-C2-N3-C4 -31°; C2-N3-C4-C5 -53°; C1-C2-N16-O17 97°; C2-N16-O17-H48 -59°; C2-N16-C18-O19 67°; N16 on C18 axial; O19 on C18 equatorial | 27.82 |